**Heats of reaction (computed, gas phase, 298.15 K, from a machine-learned potential, ±4 kJ/mol)**

reaction: heat of reaction (kJ/mol)
COC(=O)c1cccc(NCSC)c1 + ClCl → CSCNc1cccc(C(=O)OCCl)c1 + Cl: -116
COC(=O)c1cccc(NCc2ccccc2)c1 + O[N+](=O)[O-] → COC(=O)c1cccc(NCc2ccccc2)c1[N+](=O)[O-] + O: -108